# Calculated reaction energies (isolated molecules, 298.15 K, from a machine-learned potential, ±0.6 kcal/mol)

| reaction | type | heat of reaction (kcal/mol) | Gibbs energy of reaction (kcal/mol) | log10 K |
| --- | --- | --- | --- | --- |
| CCS(=O)(=O)NCS + ClCl (chlorine) ⇌ CC(Cl)S(=O)(=O)NCS + Cl (hydrogen chloride) | chlorination of a saturated carbon | -25.2 | -24.8 | 18.2 |
| CCS(=O)(=O)NCS + ClCl (chlorine) ⇌ CCS(=O)(=O)NC(S)Cl + Cl (hydrogen chloride) | chlorination of a saturated carbon | -26.1 | -25.6 | 18.8 |
| CCS(=O)(=O)NCS(C)(=O)=O + C (methane) ⇌ CC (ethane) + CS(=O)(=O)CNS(C)(=O)=O | exchange of groups with methane | 4.1 | 3.0 | -2.2 |
| CCS(=O)(=O)NCS(C)(=O)=O + ClCl (chlorine) ⇌ CCS(=O)(=O)NCS(=O)(=O)CCl + Cl (hydrogen chloride) | chlorination of a saturated carbon | -20.9 | -20.3 | 14.9 |
| CCS(=O)(=O)NCSC + OO (hydrogen peroxide) ⇌ CCS(=O)(=O)NCS(C)=O + O (water) | oxidation of the sulfur atom with hydrogen peroxide | -52.8 | -50.9 | 37.3 |
| CCS(=O)(=O)NCSC + ClCl (chlorine) ⇌ CSCNS(=O)(=O)C(C)Cl + Cl (hydrogen chloride) | chlorination of a saturated carbon | -25.7 | -25.0 | 18.3 |
| CCS(=O)(=O)NC[N+](=O)[O-] + 3 [H][H] (hydrogen) ⇌ CCS(=O)(=O)NCN + 2 O (water) | reduction of the nitro group with hydrogen | -107.0 | -103.8 | 76.1 |
| CCS(=O)(=O)NC[N+](=O)[O-] + C (methane) ⇌ CC (ethane) + CS(=O)(=O)NC[N+](=O)[O-] | exchange of groups with methane | 4.1 | 3.1 | -2.2 |